# Conformers of CO/C(=C/c1ccccc1C(=O)O)OC(=O)C1CCCCC1, computed (gas phase, atoms numbered as in the SMILES, hydrogens last, ±0.4 kJ/mol)

conformer	shape	relative energy (kJ/mol)
1	C1-O2-C3-C4 -9°; C3-C4-C5-C6 -54°; C9-C10-C11-O12 17°; C10-C11-O13-H31 180°; O2-C3-O14-C15 -76°; C15 on C17 axial	0.0
2	C1-O2-C3-C4 -1°; C3-C4-C5-C6 -58°; C9-C10-C11-O12 -45°; C10-C11-O13-H31 -5°; O2-C3-O14-C15 108°; hydrogen bond O13-H···O16 1.88 Å	13.9
3	C1-O2-C3-C4 -3°; C3-C4-C5-C6 63°; C9-C10-C11-O12 156°; C10-C11-O13-H31 179°; O2-C3-O14-C15 -96°	16.8
4	C1-O2-C3-C4 -146°; C3-C4-C5-C6 -109°; C9-C10-C11-O12 34°; C10-C11-O13-H31 -174°; O2-C3-O14-C15 70°; C15 on C17 axial	17.2
5	C1-O2-C3-C4 8°; C3-C4-C5-C6 48°; C9-C10-C11-O12 165°; C10-C11-O13-H31 179°; O2-C3-O14-C15 75°	17.3